**Vibrations, calculated (gas phase, harmonic)**

COC(=O)[C@H]1C[C@@H]1/C=C/CO, C8H12O3:

Harmonic vibrations (cm^-1): 31, 49, 82, 110, 121, 149, 169, 205, 248, 303, 323, 341, 397, 426, 466, 601, 692, 756, 820, 841, 885, 906, 940, 954, 996, 999, 1054, 1069, 1084, 1101, 1118, 1133, 1152, 1186, 1204, 1211, 1230, 1243, 1306, 1331, 1368, 1376, 1423, 1442, 1480, 1496, 1504, 1509, 1514, 1718, 1784, 3023, 3066, 3097, 3133, 3148, 3156, 3162, 3165, 3180, 3210, 3254, 3834
Zero-point energy: 504 kJ/mol
Entropy at 298.15 K (vibrations below 60 cm^-1 counted as 60): 458.4 J/(mol K)
Rotational constants (GHz): 2.940, 0.390, 0.368

COC(=O)[C@H]1C[C@@H]1/C=C\CO, C8H12O3:

Harmonic vibrations (cm^-1): 28, 49, 59, 96, 139, 154, 186, 213, 271, 313, 320, 339, 380, 421, 531, 602, 694, 762, 770, 853, 871, 892, 943, 965, 974, 1003, 1044, 1060, 1068, 1080, 1118, 1131, 1174, 1186, 1207, 1218, 1231, 1247, 1285, 1326, 1362, 1407, 1430, 1466, 1479, 1496, 1499, 1509, 1518, 1711, 1783, 3048, 3067, 3098, 3135, 3149, 3150, 3169, 3181, 3200, 3208, 3250, 3837
Zero-point energy: 505 kJ/mol
Entropy at 298.15 K (vibrations below 60 cm^-1 counted as 60): 458.8 J/(mol K)
Rotational constants (GHz): 2.307, 0.434, 0.414

COC(=O)[C@H]1C[C@H]1/C=C\N(C)C, C9H15NO2:

Harmonic vibrations (cm^-1): 23, 52, 58, 105, 123, 153, 173, 206, 218, 228, 262, 312, 325, 362, 374, 419, 436, 562, 666, 693, 746, 803, 809, 834, 863, 895, 942, 946, 994, 1053, 1063, 1076, 1085, 1110, 1125, 1136, 1171, 1182, 1186, 1208, 1216, 1235, 1250, 1273, 1343, 1350, 1426, 1445, 1450, 1479, 1482, 1496, 1496, 1497, 1504, 1509, 1509, 1522, 1698, 1785, 2959, 2966, 3065, 3084, 3086, 3123, 3135, 3146, 3147, 3149, 3164, 3178, 3203, 3205, 3245
Zero-point energy: 609 kJ/mol
Entropy at 298.15 K (vibrations below 60 cm^-1 counted as 60): 481.4 J/(mol K)
Rotational constants (GHz): 1.424, 0.551, 0.468

COC(=O)[C@H]1C[C@H]1/C=C\S(C)(=O)=O, C8H12O4S:

Harmonic vibrations (cm^-1): 15, 25, 52, 108, 127, 151, 169, 208, 214, 217, 261, 292, 337, 339, 368, 414, 448, 493, 557, 623, 678, 715, 735, 794, 821, 840, 854, 890, 939, 973, 974, 991, 1019, 1044, 1085, 1108, 1141, 1162, 1174, 1186, 1212, 1218, 1247, 1286, 1344, 1353, 1370, 1430, 1436, 1460, 1463, 1481, 1495, 1497, 1508, 1675, 1778, 3058, 3068, 3150, 3152, 3164, 3166, 3175, 3185, 3195, 3213, 3234, 3252
Zero-point energy: 519 kJ/mol
Entropy at 298.15 K (vibrations below 60 cm^-1 counted as 60): 492.7 J/(mol K)
Rotational constants (GHz): 1.543, 0.316, 0.298

COC(=O)[C@H]1C[C@@H]1/C=C/S(C)(=O)=O, C8H12O4S:

Harmonic vibrations (cm^-1): 26, 41, 59, 78, 117, 137, 155, 189, 210, 219, 258, 294, 322, 345, 349, 383, 441, 485, 517, 538, 693, 753, 768, 795, 832, 863, 889, 898, 962, 974, 985, 988, 1003, 1058, 1084, 1122, 1132, 1166, 1180, 1186, 1208, 1222, 1248, 1252, 1315, 1352, 1366, 1377, 1441, 1461, 1463, 1480, 1497, 1498, 1508, 1688, 1787, 3060, 3068, 3152, 3154, 3156, 3165, 3177, 3184, 3188, 3194, 3212, 3255
Zero-point energy: 518 kJ/mol
Entropy at 298.15 K (vibrations below 60 cm^-1 counted as 60): 501.4 J/(mol K)
Rotational constants (GHz): 1.796, 0.244, 0.234

COC(=O)[C@H]1C[C@H]1/C=C/c1ccncc1, C12H13NO2:

Harmonic vibrations (cm^-1): 20, 29, 64, 71, 110, 133, 162, 189, 212, 256, 291, 322, 336, 383, 390, 442, 506, 548, 596, 677, 678, 746, 779, 820, 827, 834, 869, 874, 884, 899, 940, 978, 995, 1001, 1004, 1008, 1049, 1083, 1091, 1107, 1115, 1132, 1177, 1186, 1214, 1217, 1238, 1242, 1254, 1265, 1302, 1334, 1363, 1417, 1430, 1448, 1481, 1494, 1497, 1508, 1532, 1600, 1644, 1704, 1780, 3067, 3142, 3150, 3150, 3167, 3169, 3173, 3182, 3188, 3190, 3202, 3210, 3250
Zero-point energy: 598 kJ/mol
Entropy at 298.15 K (vibrations below 60 cm^-1 counted as 60): 497.7 J/(mol K)
Rotational constants (GHz): 1.194, 0.260, 0.231